Computed deprotonation enthalpies (gas phase, 298.15 K, ±2 kJ/mol)

**CC(=O)OC(CCCO)P(C)C**

ion formed: atom; deprotonation enthalpy (kJ/mol)
[CH2-]C(=O)OC(CCCO)P(C)C: C; 1498.0
CC(=O)OC(CCC[O-])P(C)C: O; 1538.2

**CC(=O)NC(C)CS**

CC(=O)NC(C)C[S-]: S; 1425.6
CC(=O)[N-]C(C)CS: N; 1473.9
[CH2-]C(=O)NC(C)CS: C; 1548.6

**C=CCNCS**

C=CCNC[S-]: S; 1466.3

**CC(=O)Oc1nccc(Cc2ccccc2)n1**

[CH2-]C(=O)Oc1nccc(Cc2ccccc2)n1: C; 1496.5

**OC1CCc2onnc21**

[O-]C1CCc2onnc21: O; 1515.4